**Electron affinities of radicals (computed, gas phase, 298.15 K, ±2 kJ/mol)**

radical: anion | electron affinity (kJ/mol)
- CP(C)C(O)(O)[CH]C#N: CP(C)C(O)(O)[CH-]C#N | 200